# Vibrations of c1cc([C@@H]2CC[C@H](C3CCC3)C2)ccn1, C14H19N, computed (isolated molecules, harmonic)

Vibrational wavenumbers, cm⁻¹: 23, 32, 52, 94, 126, 135, 182, 212, 254, 316, 353, 381, 385, 419, 520, 565, 586, 630, 660, 679, 754, 764, 788, 813, 830, 848, 884, 907, 915, 933, 937, 952, 956, 977, 981, 997, 1003, 1009, 1026, 1044, 1064, 1090, 1101, 1113, 1122, 1167, 1176, 1204, 1219, 1232, 1236, 1243, 1252, 1257, 1262, 1268, 1274, 1281, 1292, 1304, 1324, 1337, 1339, 1349, 1357, 1392, 1421, 1448, 1482, 1490, 1490, 1497, 1512, 1517, 1531, 1608, 1647, 2989, 3019, 3023, 3031, 3047, 3050, 3051, 3062, 3067, 3093, 3098, 3109, 3110, 3113, 3130, 3166, 3167, 3183, 3188
Zero-point energy: 792.6 kJ/mol
Entropy at 298.15 K (vibrations below 60 cm^-1 counted as 60): 481.6 J/(mol K)
Rotational constants (GHz): 1.656, 0.254, 0.248